**Computed reaction energies (gas phase, 298.15 K, machine-learned potential, ±0.8 kcal/mol)**

reaction: reaction enthalpy (kcal/mol)
- O=[N+]([O-])c1ccc(Cc2cccc(Cl)n2)cc1 + O → Clc1cccc(Cc2ccccc2)n1 + O[N+](=O)[O-]: 30.9
- Clc1cccc(C(Cl)c2ccccc2)n1 + Cl → Clc1cccc(Cc2ccccc2)n1 + ClCl: 27.2
- Clc1ccc(Cc2cccc(Cl)n2)cc1 + Cl → Clc1cccc(Cc2ccccc2)n1 + ClCl: 29.4
- Clc1ccc(Cc2ccccc2)nc1Cl + Cl → Clc1cccc(Cc2ccccc2)n1 + ClCl: 26.4
- FC(F)(F)c1cc(Cl)cc(C(F)(F)F)n1 + Cl → FC(F)(F)c1cccc(C(F)(F)F)n1 + ClCl: 27.6
- O=[N+]([O-])c1cc(C(F)(F)F)nc(C(F)(F)F)c1 + O → FC(F)(F)c1cccc(C(F)(F)F)n1 + O[N+](=O)[O-]: 24.5
- FC(F)(F)c1ccc(Cl)c(C(F)(F)F)n1 + Cl → FC(F)(F)c1cccc(C(F)(F)F)n1 + ClCl: 24.2
- FC(F)(F)c1cc(Cl)cc(Cl)n1 + Cl → FC(F)(F)c1cccc(Cl)n1 + ClCl: 27.8
- O=[N+]([O-])c1ccc(Cl)nc1C(F)(F)F + O → FC(F)(F)c1cccc(Cl)n1 + O[N+](=O)[O-]: 18.6
- FC(F)(F)c1nc(Cl)ccc1Cl + Cl → FC(F)(F)c1cccc(Cl)n1 + ClCl: 23.9
- O=[N+]([O-])c1ccc(S)nc1C(F)(F)F + O → FC(F)(F)c1cccc(S)n1 + O[N+](=O)[O-]: 19.6
- FC(F)(F)c1nc(S)ccc1Cl + Cl → FC(F)(F)c1cccc(S)n1 + ClCl: 24.0
- FC(F)(F)c1cc(Cl)cc(S)n1 + Cl → FC(F)(F)c1cccc(S)n1 + ClCl: 27.2
- Fc1ccc(Cl)c(-c2ccccc2)n1 + Cl → Fc1cccc(-c2ccccc2)n1 + ClCl: 24.9
- Fc1cc(Cl)cc(-c2ccccc2)n1 + Cl → Fc1cccc(-c2ccccc2)n1 + ClCl: 28.7
- O=[N+]([O-])c1cc(F)nc(-c2ccccc2)c1 + O → Fc1cccc(-c2ccccc2)n1 + O[N+](=O)[O-]: 27.1
- O=[N+]([O-])c1ccc(-c2ccccc2)nc1F + O → Fc1cccc(-c2ccccc2)n1 + O[N+](=O)[O-]: 22.3
- O=[N+]([O-])c1cc(F)nc(C(F)(F)F)c1 + O → Fc1cccc(C(F)(F)F)n1 + O[N+](=O)[O-]: 23.7
- Fc1nc(C(F)(F)F)ccc1Cl + Cl → Fc1cccc(C(F)(F)F)n1 + ClCl: 25.4
- Fc1cc(Cl)cc(C(F)(F)F)n1 + Cl → Fc1cccc(C(F)(F)F)n1 + ClCl: 27.7